# Conformers of CCCC(=O)NCOC (computed, gas phase, atoms numbered as in the SMILES, hydrogens last, from a machine-learned potential, ±0.004 eV)

conformer	shape	ΔE (eV)
1	C1-C2-C3-C4 66°; C2-C3-C4-O5 40°; C3-C4-N6-C7 -176°; C4-N6-C7-O8 101°; N6-C7-O8-C9 -70°	0.000
2	C1-C2-C3-C4 176°; C2-C3-C4-O5 -55°; C3-C4-N6-C7 -176°; C4-N6-C7-O8 101°; N6-C7-O8-C9 -70°	0.018
3	C1-C2-C3-C4 -71°; C2-C3-C4-O5 -11°; C3-C4-N6-C7 -9°; C4-N6-C7-O8 -72°; N6-C7-O8-C9 -66°	0.098
4	C1-C2-C3-C4 -179°; C2-C3-C4-O5 0°; C3-C4-N6-C7 -13°; C4-N6-C7-O8 -69°; N6-C7-O8-C9 -66°	0.103
5	C1-C2-C3-C4 -72°; C2-C3-C4-O5 -10°; C3-C4-N6-C7 -14°; C4-N6-C7-O8 -75°; N6-C7-O8-C9 178°	0.134